Calculated reaction enthalpies from bond strengths (isolated molecules, 298.15 K, bond dissociation enthalpies in kJ/mol, ±1.8 kJ/mol):

COCC=CCl + water (O) → COCC(O)=CCl + hydrogen ([H][H]); broken C-H in COCC=CCl 458.6, O-H in water (O) 496.4; formed C-O in COCC(O)=CCl 466.4, H-H in hydrogen ([H][H]) 435.4; ΔH 955.0 - 901.8 = 53.2 kJ/mol

COCC=CO + hydrogen fluoride (F) → COCC=C(O)F + hydrogen ([H][H]); broken C-H in COCC=CO 465.0, F-H in hydrogen fluoride (F) 570.3; formed C-F in COCC=C(O)F 539.4, H-H in hydrogen ([H][H]) 435.4; ΔH 1035.3 - 974.8 = 60.5 kJ/mol